Bond lengths and angles (computed, isolated molecules, atoms numbered as in the SMILES, hydrogens last)

NCCOC(=O)OC[N+](=O)[O-]

bond    length (Å)
N1-C2   1.458
C2-C3   1.508
C3-O4   1.449
O4-C5   1.317
C5=O6   1.199
C5-O7   1.359
O7-C8   1.383
C8-N9   1.514
N9=O10  1.214
N9-O11  1.218

angle       value (degrees)
N1-C2-C3    109.8
C2-C3-O4    110.2
C3-O4-C5    114.9
O4-C5-O6    128.2
O4-C5-O7    107.4
O6-C5-O7    124.4
C5-O7-C8    113.8
O7-C8-N9    110.6
C8-N9-O10   118.6
C8-N9-O11   114.5
O10-N9-O11  126.8

NCCOC(=O)OCc1ccc(C(F)(F)F)cc1

bond     length (Å)
N1-C2    1.457
C2-C3    1.505
C3-O4    1.442
O4-C5    1.328
C5=O6    1.203
C5-O7    1.336
O7-C8    1.440
C8-C9    1.501
C9:C10   1.395
C10:C11  1.387
C11:C12  1.391
C12-C13  1.500
C13-F14  1.337
C13-F15  1.337
C13-F16  1.342
C12:C17  1.390
C17:C18  1.390
C18:C9   1.392

angle        value (degrees)
N1-C2-C3     109.8
C2-C3-O4     106.4
C3-O4-C5     114.4
O4-C5-O6     126.1
O4-C5-O7     108.0
O6-C5-O7     125.9
C5-O7-C8     114.2
O7-C8-C9     111.4
C8-C9-C10    119.8
C8-C9-C18    120.7
C10-C9-C18   119.5
C9-C10-C11   120.5
C10-C11-C12  119.5
C11-C12-C13  119.6

NCCOC(=O)OCc1ccco1

bond     length (Å)
N1-C2    1.454
C2-C3    1.512
C3-O4    1.438
O4-C5    1.330
C5=O6    1.204
C5-O7    1.334
O7-C8    1.444
C8-C9    1.478
C9:C10   1.357
C10:C11  1.430
C11:C12  1.356
C12:O13  1.357
O13:C9   1.365

angle        value (degrees)
N1-C2-C3     115.5
C2-C3-O4     106.6
C3-O4-C5     114.5
O4-C5-O6     125.9
O4-C5-O7     108.0
O6-C5-O7     126.1
C5-O7-C8     114.0
O7-C8-C9     112.0
C8-C9-C10    133.1
C8-C9-O13    116.7
C10-C9-O13   110.3
C9-C10-C11   106.3
C10-C11-C12  106.0
C11-C12-O13  110.8

NCOC(=O)OCC(F)(F)F

bond    length (Å)
N1-C2   1.408
C2-O3   1.470
O3-C4   1.321
C4=O5   1.202
C4-O6   1.349
O6-C7   1.415
C7-C8   1.512
C8-F9   1.337
C8-F10  1.333
C8-F11  1.332

angle       value (degrees)
N1-C2-O3    110.5
C2-O3-C4    113.8
O3-C4-O5    126.7
O3-C4-O6    107.8
O5-C4-O6    125.5
C4-O6-C7    115.2
O6-C7-C8    109.6
C7-C8-F9    109.3
C7-C8-F10   112.0
C7-C8-F11   111.8
F9-C8-F10   107.8
F9-C8-F11   108.2
F10-C8-F11  107.6

NCOC(=O)OCC(N)=O

bond    length (Å)
N1-C2   1.410
C2-O3   1.468
O3-C4   1.326
C4=O5   1.202
C4-O6   1.340
O6-C7   1.431
C7-C8   1.514
C8-N9   1.350
C8=O10  1.214

angle      value (degrees)
N1-C2-O3   110.4
C2-O3-C4   113.9
O3-C4-O5   126.6
O3-C4-O6   108.2
O5-C4-O6   125.2
C4-O6-C7   114.3
O6-C7-C8   109.9
C7-C8-N9   116.3
C7-C8-O10  119.3
N9-C8-O10  124.4

NCOC(=O)OCOC(F)(F)F

bond    length (Å)
N1-C2   1.409
C2-O3   1.470
O3-C4   1.319
C4=O5   1.203
C4-O6   1.351
O6-C7   1.405
C7-O8   1.415
O8-C9   1.347
C9-F10  1.317
C9-F11  1.338
C9-F12  1.331

angle       value (degrees)
N1-C2-O3    115.2
C2-O3-C4    113.7
O3-C4-O5    127.0
O3-C4-O6    108.0
O5-C4-O6    125.0
C4-O6-C7    114.5
O6-C7-O8    111.1
C7-O8-C9    115.7
O8-C9-F10   108.0
O8-C9-F11   111.9
O8-C9-F12   112.8
F10-C9-F11  108.5
F10-C9-F12  108.9
F11-C9-F12  106.7